**Enthalpies of homolysis (computed, isolated molecules, 298.15 K, ±3 kJ/mol)**

CC(C)n1nnc(NCOCn2nnc(N)n2)n1:

{"bond": "C-C", "radicals_formed": "[CH3] (methyl radical) + C[CH]n1nnc(NCOCn2nnc(N)n2)n1", "enthalpy_of_homolysis_kj_per_mol": 350}
{"bond": "C-N", "radicals_formed": "C[CH]C (isopropyl radical) + Nc1nnn(COCNC2=N[N]N=N2)n1", "enthalpy_of_homolysis_kj_per_mol": 365}
{"bond": "C-N", "radicals_formed": "CC(C)n1n[c]nn1 + [NH]COCn1nnc(N)n1", "enthalpy_of_homolysis_kj_per_mol": 478}
{"bond": "C-N", "radicals_formed": "CC(C)n1nnc([NH])n1 + [CH2]OCn1nnc(N)n1", "enthalpy_of_homolysis_kj_per_mol": 345}
{"bond": "C-O", "radicals_formed": "[CH2]Nc1nnn(C(C)C)n1 + Nc1nnn(C[O])n1", "enthalpy_of_homolysis_kj_per_mol": 358}
{"bond": "C-O", "radicals_formed": "CC(C)n1nnc(NC[O])n1 + [CH2]n1nnc(N)n1", "enthalpy_of_homolysis_kj_per_mol": 346}
{"bond": "C-N", "radicals_formed": "[CH2]OCNc1nnn(C(C)C)n1 + NC1=N[N]N=N1", "enthalpy_of_homolysis_kj_per_mol": 357}
{"bond": "C-N", "radicals_formed": "CC(C)n1nnc(NCOCn2n[c]nn2)n1 + [NH2] (amino radical)", "enthalpy_of_homolysis_kj_per_mol": 488}
{"bond": "C-H", "radicals_formed": "[CH2]C(C)n1nnc(NCOCn2nnc(N)n2)n1 + [H] (hydrogen atom)", "enthalpy_of_homolysis_kj_per_mol": 434}
{"bond": "C-H", "radicals_formed": "C[C](C)n1nnc(NCOCn2nnc(N)n2)n1 + [H] (hydrogen atom)", "enthalpy_of_homolysis_kj_per_mol": 377}
{"bond": "N-H", "radicals_formed": "CC(C)n1nnc([N]COCn2nnc(N)n2)n1 + [H] (hydrogen atom)", "enthalpy_of_homolysis_kj_per_mol": 406}
{"bond": "C-H", "radicals_formed": "CC(C)n1nnc(N[CH]OCn2nnc(N)n2)n1 + [H] (hydrogen atom)", "enthalpy_of_homolysis_kj_per_mol": 407}
{"bond": "C-H", "radicals_formed": "CC(C)n1nnc(NCO[CH]n2nnc(N)n2)n1 + [H] (hydrogen atom)", "enthalpy_of_homolysis_kj_per_mol": 397}
{"bond": "N-H", "radicals_formed": "CC(C)n1nnc(NCOCn2nnc([NH])n2)n1 + [H] (hydrogen atom)", "enthalpy_of_homolysis_kj_per_mol": 406}

CC(C)n1nnnc1OB(O)O:

{"bond": "C-C", "radicals_formed": "[CH3] (methyl radical) + C[CH]n1nnnc1OB(O)O", "enthalpy_of_homolysis_kj_per_mol": 358}
{"bond": "C-N", "radicals_formed": "C[CH]C (isopropyl radical) + OB(O)OC1=NN=N[N]1", "enthalpy_of_homolysis_kj_per_mol": 397}
{"bond": "C-O", "radicals_formed": "CC(C)n1[c]nnn1 + [O]B(O)O", "enthalpy_of_homolysis_kj_per_mol": 523}
{"bond": "B-O", "radicals_formed": "CC(C)n1nnnc1[O] + O[B]O", "enthalpy_of_homolysis_kj_per_mol": 502}
{"bond": "B-O", "radicals_formed": "CC(C)n1nnnc1O[B]O + [OH] (hydroxyl radical)", "enthalpy_of_homolysis_kj_per_mol": 649}
{"bond": "C-H", "radicals_formed": "[CH2]C(C)n1nnnc1OB(O)O + [H] (hydrogen atom)", "enthalpy_of_homolysis_kj_per_mol": 434}
{"bond": "C-H", "radicals_formed": "C[C](C)n1nnnc1OB(O)O + [H] (hydrogen atom)", "enthalpy_of_homolysis_kj_per_mol": 399}
{"bond": "O-H", "radicals_formed": "CC(C)n1nnnc1OB([O])O + [H] (hydrogen atom)", "enthalpy_of_homolysis_kj_per_mol": 521}